## Computed bond strengths (isolated molecules, 298.15 K, ±3 kJ/mol)

### C#CC1(N(C)c2nnc[nH]2)CC1F

{"bond": "C-N", "radicals_formed": "C#CC1([N]c2nnc[nH]2)CC1F + [CH3]", "bond_dissociation_enthalpy_kj_per_mol": 295}
{"bond": "C-N", "radicals_formed": "C#C[C]1CC1F + C[N]c1nnc[nH]1", "bond_dissociation_enthalpy_kj_per_mol": 296}
{"bond": "N-H", "radicals_formed": "C#CC1(N(C)C2=NN=C[N]2)CC1F + [H]", "bond_dissociation_enthalpy_kj_per_mol": 361}
{"bond": "C-H", "radicals_formed": "C#CC1(N([CH2])c2nnc[nH]2)CC1F + [H]", "bond_dissociation_enthalpy_kj_per_mol": 400}
{"bond": "C-N", "radicals_formed": "C#CC1([N]C)CC1F + [c]1nnc[nH]1", "bond_dissociation_enthalpy_kj_per_mol": 431}
{"bond": "C-H", "radicals_formed": "C#CC1(N(C)c2nnc[nH]2)C[C]1F + [H]", "bond_dissociation_enthalpy_kj_per_mol": 451}
{"bond": "C-H", "radicals_formed": "C#CC1(N(C)c2nnc[nH]2)[CH]C1F + [H]", "bond_dissociation_enthalpy_kj_per_mol": 459}
{"bond": "C-H", "radicals_formed": "C#CC1(N(C)c2nn[c][nH]2)CC1F + [H]", "bond_dissociation_enthalpy_kj_per_mol": 493}
{"bond": "C-F", "radicals_formed": "C#CC1(N(C)c2nnc[nH]2)[CH]C1 + [F]", "bond_dissociation_enthalpy_kj_per_mol": 497}
{"bond": "C-C", "radicals_formed": "[C]#C + CN([C]1CC1F)c1nnc[nH]1", "bond_dissociation_enthalpy_kj_per_mol": 511}
{"bond": "C-H", "radicals_formed": "[C]#CC1(N(C)c2nnc[nH]2)CC1F + [H]", "bond_dissociation_enthalpy_kj_per_mol": 555}

### C#CC1(NC(=O)Cn2nc(O)c(Sc3ccccc3)n2)COSC1

{"bond": "C-S", "radicals_formed": "C#CC1(NC(=O)Cn2nc(O)c([S])n2)COSC1 + [c]1ccccc1", "bond_dissociation_enthalpy_kj_per_mol": 328}
{"bond": "C-N", "radicals_formed": "C#CC1(NC([CH2])=O)COSC1 + OC1=N[N]N=C1Sc1ccccc1", "bond_dissociation_enthalpy_kj_per_mol": 337}
{"bond": "C-C", "radicals_formed": "C#CC1(N[C]=O)COSC1 + [CH2]n1nc(O)c(Sc2ccccc2)n1", "bond_dissociation_enthalpy_kj_per_mol": 343}
{"bond": "C-N", "radicals_formed": "C#C[C]1COSC1 + [NH]C(=O)Cn1nc(O)c(Sc2ccccc2)n1", "bond_dissociation_enthalpy_kj_per_mol": 357}
{"bond": "O-H", "radicals_formed": "C#CC1(NC(=O)Cn2nc([O])c(Sc3ccccc3)n2)COSC1 + [H]", "bond_dissociation_enthalpy_kj_per_mol": 364}
{"bond": "C-S", "radicals_formed": "C#CC1(NC(=O)Cn2n[c]c(O)n2)COSC1 + [S]c1ccccc1", "bond_dissociation_enthalpy_kj_per_mol": 376}
{"bond": "C-H", "radicals_formed": "C#CC1(NC(=O)[CH]n2nc(O)c(Sc3ccccc3)n2)COSC1 + [H]", "bond_dissociation_enthalpy_kj_per_mol": 377}
{"bond": "C-H", "radicals_formed": "C#CC1(NC(=O)Cn2nc(O)c(Sc3ccccc3)n2)[CH]SOC1 + [H]", "bond_dissociation_enthalpy_kj_per_mol": 385}
{"bond": "C-H", "radicals_formed": "C#CC1(NC(=O)Cn2nc(O)c(Sc3ccccc3)n2)[CH]OSC1 + [H]", "bond_dissociation_enthalpy_kj_per_mol": 400}
{"bond": "C-N", "radicals_formed": "C#CC1([NH])COSC1 + O=[C]Cn1nc(O)c(Sc2ccccc2)n1", "bond_dissociation_enthalpy_kj_per_mol": 418}
{"bond": "N-H", "radicals_formed": "C#CC1([N]C(=O)Cn2nc(O)c(Sc3ccccc3)n2)COSC1 + [H]", "bond_dissociation_enthalpy_kj_per_mol": 462}
{"bond": "C-H", "radicals_formed": "C#CC1(NC(=O)Cn2nc(O)c(Sc3[c]cccc3)n2)COSC1 + [H]", "bond_dissociation_enthalpy_kj_per_mol": 471}
{"bond": "C-H", "radicals_formed": "C#CC1(NC(=O)Cn2nc(O)c(Sc3c[c]ccc3)n2)COSC1 + [H]", "bond_dissociation_enthalpy_kj_per_mol": 472}
{"bond": "C-H", "radicals_formed": "C#CC1(NC(=O)Cn2nc(O)c(Sc3cc[c]cc3)n2)COSC1 + [H]", "bond_dissociation_enthalpy_kj_per_mol": 473}
{"bond": "C-C", "radicals_formed": "[C]#C + O=C(Cn1nc(O)c(Sc2ccccc2)n1)N[C]1COSC1", "bond_dissociation_enthalpy_kj_per_mol": 486}
{"bond": "C-O", "radicals_formed": "C#CC1(NC(=O)Cn2n[c]c(Sc3ccccc3)n2)COSC1 + [OH]", "bond_dissociation_enthalpy_kj_per_mol": 500}
{"bond": "C-H", "radicals_formed": "[C]#CC1(NC(=O)Cn2nc(O)c(Sc3ccccc3)n2)COSC1 + [H]", "bond_dissociation_enthalpy_kj_per_mol": 556}

### C#CC1(NC(=O)NC2(OCC)CCCCC2)CNNC1

{"bond": "C-N", "radicals_formed": "C#C[C]1CNNC1 + CCOC1(NC([NH])=O)CCCCC1", "bond_dissociation_enthalpy_kj_per_mol": 340}
{"bond": "N-H", "radicals_formed": "C#CC1(NC(=O)NC2(OCC)CCCCC2)C[N]NC1 + [H]", "bond_dissociation_enthalpy_kj_per_mol": 351}
{"bond": "C-O", "radicals_formed": "C#CC1(NC(=O)NC2([O])CCCCC2)CNNC1 + [CH2]C", "bond_dissociation_enthalpy_kj_per_mol": 363}
{"bond": "C-C", "radicals_formed": "C#CC1(NC(=O)NC2(O[CH2])CCCCC2)CNNC1 + [CH3]", "bond_dissociation_enthalpy_kj_per_mol": 370}
{"bond": "C-O", "radicals_formed": "C#CC1(NC(=O)N[C]2CCCCC2)CNNC1 + CC[O]", "bond_dissociation_enthalpy_kj_per_mol": 371}
{"bond": "C-N", "radicals_formed": "C#CC1(NC([NH])=O)CNNC1 + CCO[C]1CCCCC1", "bond_dissociation_enthalpy_kj_per_mol": 394}
{"bond": "C-H", "radicals_formed": "C#CC1(NC(=O)NC2(OCC)CCCCC2)[CH]NNC1 + [H]", "bond_dissociation_enthalpy_kj_per_mol": 401}
{"bond": "C-N", "radicals_formed": "C#CC1([NH])CNNC1 + CCOC1(N[C]=O)CCCCC1", "bond_dissociation_enthalpy_kj_per_mol": 402}
{"bond": "C-H", "radicals_formed": "C#CC1(NC(=O)NC2(O[CH]C)CCCCC2)CNNC1 + [H]", "bond_dissociation_enthalpy_kj_per_mol": 404}
{"bond": "C-N", "radicals_formed": "C#CC1(N[C]=O)CNNC1 + CCOC1([NH])CCCCC1", "bond_dissociation_enthalpy_kj_per_mol": 406}
{"bond": "C-H", "radicals_formed": "C#CC1(NC(=O)NC2(OCC)CC[CH]CC2)CNNC1 + [H]", "bond_dissociation_enthalpy_kj_per_mol": 415}
{"bond": "C-H", "radicals_formed": "C#CC1(NC(=O)NC2(OCC)C[CH]CCC2)CNNC1 + [H]", "bond_dissociation_enthalpy_kj_per_mol": 415}
{"bond": "C-H", "radicals_formed": "C#CC1(NC(=O)NC2(OCC)[CH]CCCC2)CNNC1 + [H]", "bond_dissociation_enthalpy_kj_per_mol": 420}
{"bond": "C-H", "radicals_formed": "C#CC1(NC(=O)NC2(OC[CH2])CCCCC2)CNNC1 + [H]", "bond_dissociation_enthalpy_kj_per_mol": 430}
{"bond": "N-H", "radicals_formed": "C#CC1(NC(=O)[N]C2(OCC)CCCCC2)CNNC1 + [H]", "bond_dissociation_enthalpy_kj_per_mol": 451}
{"bond": "N-H", "radicals_formed": "C#CC1([N]C(=O)NC2(OCC)CCCCC2)CNNC1 + [H]", "bond_dissociation_enthalpy_kj_per_mol": 451}
{"bond": "C-C", "radicals_formed": "[C]#C + CCOC1(NC(=O)N[C]2CNNC2)CCCCC1", "bond_dissociation_enthalpy_kj_per_mol": 499}
{"bond": "C-H", "radicals_formed": "[C]#CC1(NC(=O)NC2(OCC)CCCCC2)CNNC1 + [H]", "bond_dissociation_enthalpy_kj_per_mol": 553}

### C#CC1(NC(=O)c2cc(C#N)n(CO)c2)CCCC1OC(F)(F)F

{"bond": "C-N", "radicals_formed": "C#C[C]1CCCC1OC(F)(F)F + N#Cc1cc(C([NH])=O)cn1CO", "bond_dissociation_enthalpy_kj_per_mol": 333}
{"bond": "C-N", "radicals_formed": "C#CC1(NC(=O)C2=C[N]C(C#N)=C2)CCCC1OC(F)(F)F + [CH2]O", "bond_dissociation_enthalpy_kj_per_mol": 351}
{"bond": "C-O", "radicals_formed": "C#CC1(NC(=O)c2cc(C#N)n([CH2])c2)CCCC1OC(F)(F)F + [OH]", "bond_dissociation_enthalpy_kj_per_mol": 381}
{"bond": "C-H", "radicals_formed": "C#CC1(NC(=O)c2cc(C#N)n([CH]O)c2)CCCC1OC(F)(F)F + [H]", "bond_dissociation_enthalpy_kj_per_mol": 400}
{"bond": "C-N", "radicals_formed": "C#CC1([NH])CCCC1OC(F)(F)F + N#Cc1cc([C]=O)cn1CO", "bond_dissociation_enthalpy_kj_per_mol": 400}
{"bond": "C-O", "radicals_formed": "C#CC1(NC(=O)c2cc(C#N)n(CO)c2)[CH]CCC1 + [O]C(F)(F)F", "bond_dissociation_enthalpy_kj_per_mol": 408}
{"bond": "C-H", "radicals_formed": "C#CC1(NC(=O)c2cc(C#N)n(CO)c2)C[CH]CC1OC(F)(F)F + [H]", "bond_dissociation_enthalpy_kj_per_mol": 409}
{"bond": "C-H", "radicals_formed": "C#CC1(NC(=O)c2cc(C#N)n(CO)c2)[CH]CCC1OC(F)(F)F + [H]", "bond_dissociation_enthalpy_kj_per_mol": 410}
{"bond": "C-H", "radicals_formed": "C#CC1(NC(=O)c2cc(C#N)n(CO)c2)CC[CH]C1OC(F)(F)F + [H]", "bond_dissociation_enthalpy_kj_per_mol": 411}
{"bond": "C-H", "radicals_formed": "C#CC1(NC(=O)c2cc(C#N)n(CO)c2)CCC[C]1OC(F)(F)F + [H]", "bond_dissociation_enthalpy_kj_per_mol": 413}
{"bond": "C-O", "radicals_formed": "C#CC1(NC(=O)c2cc(C#N)n(CO)c2)CCCC1[O] + F[C](F)F", "bond_dissociation_enthalpy_kj_per_mol": 431}
{"bond": "N-H", "radicals_formed": "C#CC1([N]C(=O)c2cc(C#N)n(CO)c2)CCCC1OC(F)(F)F + [H]", "bond_dissociation_enthalpy_kj_per_mol": 449}
{"bond": "O-H", "radicals_formed": "C#CC1(NC(=O)c2cc(C#N)n(C[O])c2)CCCC1OC(F)(F)F + [H]", "bond_dissociation_enthalpy_kj_per_mol": 451}
{"bond": "C-C", "radicals_formed": "C#CC1(N[C]=O)CCCC1OC(F)(F)F + N#Cc1c[c]cn1CO", "bond_dissociation_enthalpy_kj_per_mol": 460}
{"bond": "C-C", "radicals_formed": "[C]#C + N#Cc1cc(C(=O)N[C]2CCCC2OC(F)(F)F)cn1CO", "bond_dissociation_enthalpy_kj_per_mol": 473}
{"bond": "C-H", "radicals_formed": "C#CC1(NC(=O)c2[c]c(C#N)n(CO)c2)CCCC1OC(F)(F)F + [H]", "bond_dissociation_enthalpy_kj_per_mol": 501}
{"bond": "C-H", "radicals_formed": "C#CC1(NC(=O)c2[c]n(CO)c(C#N)c2)CCCC1OC(F)(F)F + [H]", "bond_dissociation_enthalpy_kj_per_mol": 505}
{"bond": "C-F", "radicals_formed": "C#CC1(NC(=O)c2cc(C#N)n(CO)c2)CCCC1O[C](F)F + [F]", "bond_dissociation_enthalpy_kj_per_mol": 537}
{"bond": "C-H", "radicals_formed": "[C]#CC1(NC(=O)c2cc(C#N)n(CO)c2)CCCC1OC(F)(F)F + [H]", "bond_dissociation_enthalpy_kj_per_mol": 559}
{"bond": "C-C", "radicals_formed": "C#CC1(NC(=O)c2c[c]n(CO)c2)CCCC1OC(F)(F)F + [C]#N", "bond_dissociation_enthalpy_kj_per_mol": 592}

### C#CC1(NC)CCC1

{"bond": "C-N", "radicals_formed": "C#C[C]1CCC1 + C[NH]", "bond_dissociation_enthalpy_kj_per_mol": 308}
{"bond": "C-N", "radicals_formed": "C#CC1([NH])CCC1 + [CH3]", "bond_dissociation_enthalpy_kj_per_mol": 344}
{"bond": "C-H", "radicals_formed": "C#CC1(N[CH2])CCC1 + [H]", "bond_dissociation_enthalpy_kj_per_mol": 394}
{"bond": "N-H", "radicals_formed": "C#CC1([N]C)CCC1 + [H]", "bond_dissociation_enthalpy_kj_per_mol": 399}
{"bond": "C-H", "radicals_formed": "C#CC1(NC)C[CH]C1 + [H]", "bond_dissociation_enthalpy_kj_per_mol": 421}
{"bond": "C-H", "radicals_formed": "C#CC1(NC)[CH]CC1 + [H]", "bond_dissociation_enthalpy_kj_per_mol": 427}
{"bond": "C-C", "radicals_formed": "[C]#C + CN[C]1CCC1", "bond_dissociation_enthalpy_kj_per_mol": 496}
{"bond": "C-H", "radicals_formed": "[C]#CC1(NC)CCC1 + [H]", "bond_dissociation_enthalpy_kj_per_mol": 553}